Computed positions (pm) and forces (nN, ±0.014), a distorted molecule. Atoms in the order of the SMILES, hydrogens last

**C=C(C#N)/C=C\[S@](C)=O**

Energy above the relaxed shape: 54 zJ

16
positions, forces
C 259.1 3.0 -150.4 3.486 -0.227 -1.944
C 146.6 15.7 -83.8 -2.675 0.824 2.104
C 125.5 125.0 11.0 1.527 -6.434 -6.391
N 119.0 209.5 84.0 -0.697 5.968 5.385
C 41.2 -82.7 -94.7 -0.952 -2.326 -0.517
C -86.0 -79.6 -53.7 -0.974 0.831 0.787
S -180.2 59.9 13.3 4.418 1.220 0.004
C -159.5 19.3 185.4 -3.760 -1.965 0.323
O -316.2 34.4 -24.6 -3.837 -1.014 -0.839
H 338.1 77.3 -141.9 -0.329 -0.307 0.045
H 280.2 -82.2 -218.0 -0.695 1.013 0.944
H 69.3 -177.7 -141.9 0.247 0.736 0.092
H -157.1 -161.5 -67.5 0.662 0.031 -0.221
H -221.5 91.5 239.7 0.398 -0.202 -0.108
H -201.0 -83.9 204.4 0.769 1.599 -0.342
H -58.9 26.5 212.6 2.412 0.251 0.678